Heats of reaction, computed (gas phase, 298.15 K, ±0.03 eV):

{"reaction": "COC1COC(SC)C1 + chlorine, ClCl → CSC1CC(OCCl)CO1 + hydrogen chloride, Cl", "type": "chlorination of a saturated carbon", "heat_of_reaction_ev": -1.383, "gibbs_energy_of_reaction_ev": -1.361}
{"reaction": "COC1COC(c2ccccc2)C1 + chlorine, ClCl → ClCOC1COC(c2ccccc2)C1 + hydrogen chloride, Cl", "type": "chlorination of a saturated carbon", "heat_of_reaction_ev": -1.395, "gibbs_energy_of_reaction_ev": -1.361}
{"reaction": "COOC1CC(C#N)CO1 + methane, C → hydrogen cyanide, C#N + COOC1CC(C)CO1", "type": "exchange of groups with methane", "heat_of_reaction_ev": 0.324, "gibbs_energy_of_reaction_ev": 0.307}
{"reaction": "COOC1CC(CO)CO1 → C=C1COC(OOC)C1 + water, O", "type": "loss of water", "heat_of_reaction_ev": 0.397, "gibbs_energy_of_reaction_ev": -0.115}